**Electron affinities of radicals, computed (isolated molecules, 298.15 K, ±0.5 kcal/mol)**

radical,anion,electron affinity (kcal/mol)
CC(C)(C)c1ccc(C[NH])cn1,CC(C)(C)c1ccc(C[NH-])cn1,26.6
N#C[C](Cl)Cl,N#C[C-](Cl)Cl,52.5
C=Cc1csc([O])n1,C=Cc1csc([O-])n1,63.4
CC1=Cc2cccc(C#N)c2[N]1,Cc1cc2cccc(C#N)c2[n-]1,68.8